## Conformers, computed (gas phase, atoms numbered as in the SMILES, hydrogens last, ±0.4 kJ/mol)

### C[S@](=O)C(=S)CN

| conformer | shape | ΔE (kJ/mol) |
| --- | --- | --- |
| 1 | C1-S2-C4-S5 -72°; S2-C4-C6-N7 67°; C4-C6-N7-H13 -67° | 0.0 |
| 2 | C1-S2-C4-S5 -65°; S2-C4-C6-N7 179°; C4-C6-N7-H13 -55° | 0.5 |
| 3 | C1-S2-C4-S5 -76°; S2-C4-C6-N7 -61°; C4-C6-N7-H13 81°; hydrogen bond N7-H···O3 2.20 Å | 1.7 |
| 4 | C1-S2-C4-S5 -63°; S2-C4-C6-N7 59°; C4-C6-N7-H13 -83°; hydrogen bond N7-H···O3 2.25 Å | 6.8 |
| 5 | C1-S2-C4-S5 -80°; S2-C4-C6-N7 -84°; C4-C6-N7-H13 157° | 8.4 |

### C[S@](=O)C(=S)CS(C)(=O)=O

| conformer | shape | ΔE (kJ/mol) |
| --- | --- | --- |
| 1 | C1-S2-C4-S5 -64°; S2-C4-C6-S7 -85°; C4-C6-S7-C8 113° | 0.0 |
| 2 | C1-S2-C4-S5 -76°; S2-C4-C6-S7 -106°; C4-C6-S7-C8 -78° | 4.6 |
| 3 | C1-S2-C4-S5 -67°; S2-C4-C6-S7 75°; C4-C6-S7-C8 -118° | 5.7 |
| 4 | C1-S2-C4-S5 -58°; S2-C4-C6-S7 86°; C4-C6-S7-C8 78° | 10.5 |

### C[S@](=O)C(=S)Cc1ccc(C(F)(F)F)cc1

| conformer | shape | ΔE (kJ/mol) |
| --- | --- | --- |
| 1 | C1-S2-C4-S5 -75°; S2-C4-C6-C7 -84°; C4-C6-C7-C8 -77°; C9-C10-C11-F12 -50° | 0.0 |
| 2 | C1-S2-C4-S5 -74°; S2-C4-C6-C7 -86°; C4-C6-C7-C8 -79°; C9-C10-C11-F12 90° | 0.0 |
| 3 | C1-S2-C4-S5 -75°; S2-C4-C6-C7 -85°; C4-C6-C7-C8 101°; C9-C10-C11-F12 -62° | 0.1 |
| 4 | C1-S2-C4-S5 -66°; S2-C4-C6-C7 85°; C4-C6-C7-C8 -93°; C9-C10-C11-F12 -61° | 2.7 |